## Bond dissociation enthalpies (computed, gas phase, 298.15 K, machine-learned potential, ±2 kJ/mol)

### O=C(CCl)Nc1ccccc1

bond	radicals formed	bond dissociation enthalpy (kJ/mol)
C-C	O=[C]Nc1ccccc1 + [CH2]Cl	356.6
C-Cl	[CH2]C(=O)Nc1ccccc1 + chlorine atom ([Cl])	334.1
C-N	O=[C]CCl + [NH]c1ccccc1	357.8
C-N	[NH]C(=O)CCl + phenyl radical ([c]1ccccc1)	473.1
C-H	O=C([CH]Cl)Nc1ccccc1 + hydrogen atom ([H])	389.1
N-H	O=C(CCl)[N]c1ccccc1 + hydrogen atom ([H])	412.3
C-H	O=C(CCl)Nc1[c]cccc1 + hydrogen atom ([H])	474.0
C-H	O=C(CCl)Nc1c[c]ccc1 + hydrogen atom ([H])	471.6
C-H	O=C(CCl)Nc1cc[c]cc1 + hydrogen atom ([H])	474.8

### CCCCC(N)=O

bond	radicals formed	bond dissociation enthalpy (kJ/mol)
C-C	methyl radical ([CH3]) + [CH2]CCC(N)=O	375.4
C-C	ethyl radical ([CH2]C) + [CH2]CC(N)=O	371.9
C-C	[CH2]CC + [CH2]C(N)=O	360.8
C-C	[CH2]CCC + N[C]=O	365.5
C-N	CCCC[C]=O + amino radical ([NH2])	411.7
C-H	[CH2]CCCC(N)=O + hydrogen atom ([H])	424.7
C-H	C[CH]CCC(N)=O + hydrogen atom ([H])	414.7
C-H	CC[CH]CC(N)=O + hydrogen atom ([H])	418.6
C-H	CCC[CH]C(N)=O + hydrogen atom ([H])	394.3
N-H	CCCCC([NH])=O + hydrogen atom ([H])	468.3

### C#Cc1ccc([N+](=O)[O-])o1

bond	radicals formed	bond dissociation enthalpy (kJ/mol)
C-C	[C]#C + O=[N+]([O-])c1cc[c]o1	613.5
C-H	[C]#Cc1ccc([N+](=O)[O-])o1 + hydrogen atom ([H])	541.5
C-H	C#Cc1[c]cc([N+](=O)[O-])o1 + hydrogen atom ([H])	506.8
C-H	C#Cc1c[c]c([N+](=O)[O-])o1 + hydrogen atom ([H])	511.7
C-N	C#Cc1cc[c]o1 + O=[N+][O-]	312.1

### NNc1cccc(S)c1

bond	radicals formed	bond dissociation enthalpy (kJ/mol)
N-N	amino radical ([NH2]) + [NH]c1cccc(S)c1	228.5
C-N	[NH]N + Sc1c[c]ccc1	352.8
C-S	NNc1c[c]ccc1 + sulfanyl radical ([SH])	367.3
N-H	[NH]Nc1cccc(S)c1 + hydrogen atom ([H])	334.6
N-H	N[N]c1cccc(S)c1 + hydrogen atom ([H])	318.1
C-H	NNc1[c]ccc(S)c1 + hydrogen atom ([H])	475.1
C-H	NNc1c[c]cc(S)c1 + hydrogen atom ([H])	470.5
C-H	NNc1cc[c]c(S)c1 + hydrogen atom ([H])	476.9
S-H	NNc1cccc([S])c1 + hydrogen atom ([H])	335.7
C-H	NNc1[c]c(S)ccc1 + hydrogen atom ([H])	473.2

### NNC1CCC(C=Nc2ccccc2)Cc2ncccc2S1

bond	radicals formed	bond dissociation enthalpy (kJ/mol)
N-N	amino radical ([NH2]) + [NH]C1CCC(C=Nc2ccccc2)Cc2ncccc2S1	275.4
C-N	[NH]N + [CH]1CCC(C=Nc2ccccc2)Cc2ncccc2S1	271.1
C-C	NNC1CC[CH]Cc2ncccc2S1 + [CH]=Nc1ccccc1	380.5
C-N	[N]=CC1CCC(NN)Sc2cccnc2C1 + phenyl radical ([c]1ccccc1)	390.0
N-H	[NH]NC1CCC(C=Nc2ccccc2)Cc2ncccc2S1 + hydrogen atom ([H])	357.1
N-H	N[N]C1CCC(C=Nc2ccccc2)Cc2ncccc2S1 + hydrogen atom ([H])	349.1
C-H	NN[C]1CCC(C=Nc2ccccc2)Cc2ncccc2S1 + hydrogen atom ([H])	388.4
C-H	NNC1[CH]CC(C=Nc2ccccc2)Cc2ncccc2S1 + hydrogen atom ([H])	408.9
C-H	NNC1C[CH]C(C=Nc2ccccc2)Cc2ncccc2S1 + hydrogen atom ([H])	409.5
C-H	NNC1CC[C](C=Nc2ccccc2)Cc2ncccc2S1 + hydrogen atom ([H])	356.4
C-H	NNC1CCC([C]=Nc2ccccc2)Cc2ncccc2S1 + hydrogen atom ([H])	425.2
C-H	NNC1CCC(C=Nc2[c]cccc2)Cc2ncccc2S1 + hydrogen atom ([H])	491.1
C-H	NNC1CCC(C=Nc2c[c]ccc2)Cc2ncccc2S1 + hydrogen atom ([H])	481.0
C-H	NNC1CCC(C=Nc2cc[c]cc2)Cc2ncccc2S1 + hydrogen atom ([H])	475.1
C-H	NNC1CCC(C=Nc2ccccc2)[CH]c2ncccc2S1 + hydrogen atom ([H])	397.2
C-H	NNC1CCC(C=Nc2ccccc2)Cc2n[c]ccc2S1 + hydrogen atom ([H])	463.5
C-H	NNC1CCC(C=Nc2ccccc2)Cc2nc[c]cc2S1 + hydrogen atom ([H])	490.6
C-H	NNC1CCC(C=Nc2ccccc2)Cc2ncc[c]c2S1 + hydrogen atom ([H])	477.6

### O=C(NC(S)Cl)c1ccccc1

bond	radicals formed	bond dissociation enthalpy (kJ/mol)
C-N	O=[C]c1ccccc1 + [NH]C(S)Cl	392.5
C-N	[NH]C(=O)c1ccccc1 + S[CH]Cl	367.1
C-S	O=C(N[CH]Cl)c1ccccc1 + sulfanyl radical ([SH])	280.7
C-Cl	O=C(N[CH]S)c1ccccc1 + chlorine atom ([Cl])	306.7
C-C	O=[C]NC(S)Cl + phenyl radical ([c]1ccccc1)	429.1
N-H	O=C([N]C(S)Cl)c1ccccc1 + hydrogen atom ([H])	443.1
C-H	O=C(N[C](S)Cl)c1ccccc1 + hydrogen atom ([H])	381.4
S-H	O=C(NC([S])Cl)c1ccccc1 + hydrogen atom ([H])	366.2
C-H	O=C(NC(S)Cl)c1[c]cccc1 + hydrogen atom ([H])	464.2
C-H	O=C(NC(S)Cl)c1c[c]ccc1 + hydrogen atom ([H])	473.2
C-H	O=C(NC(S)Cl)c1cc[c]cc1 + hydrogen atom ([H])	472.9

### CC(=O)NCC(=O)c1cccc(C(C)=O)c1

bond	radicals formed	bond dissociation enthalpy (kJ/mol)
C-C	methyl radical ([CH3]) + CC(=O)c1cccc(C(=O)CN[C]=O)c1	373.7
C-N	acetyl radical (C[C]=O) + CC(=O)c1cccc(C(=O)C[NH])c1	408.9
C-N	CC([NH])=O + [CH2]C(=O)c1cccc(C(C)=O)c1	382.9
C-C	[CH2]NC(C)=O + CC(=O)c1cccc([C]=O)c1	333.4
C-C	CC(=O)NC[C]=O + CC(=O)c1c[c]ccc1	422.0
C-C	CC(=O)NCC(=O)c1c[c]ccc1 + acetyl radical (C[C]=O)	409.2
C-C	CC(=O)NCC(=O)c1cccc([C]=O)c1 + methyl radical ([CH3])	359.5
C-H	[CH2]C(=O)NCC(=O)c1cccc(C(C)=O)c1 + hydrogen atom ([H])	411.9
N-H	CC(=O)[N]CC(=O)c1cccc(C(C)=O)c1 + hydrogen atom ([H])	458.5
C-H	CC(=O)N[CH]C(=O)c1cccc(C(C)=O)c1 + hydrogen atom ([H])	337.0
C-H	CC(=O)NCC(=O)c1[c]ccc(C(C)=O)c1 + hydrogen atom ([H])	470.3
C-H	CC(=O)NCC(=O)c1c[c]cc(C(C)=O)c1 + hydrogen atom ([H])	473.7
C-H	CC(=O)NCC(=O)c1cc[c]c(C(C)=O)c1 + hydrogen atom ([H])	470.8
C-H	[CH2]C(=O)c1cccc(C(=O)CNC(C)=O)c1 + hydrogen atom ([H])	405.1
C-H	CC(=O)NCC(=O)c1[c]c(C(C)=O)ccc1 + hydrogen atom ([H])	476.6

### CC(=O)c1cccc(NC(=O)C[N+](=O)[O-])c1

bond	radicals formed	bond dissociation enthalpy (kJ/mol)
C-C	methyl radical ([CH3]) + O=[C]c1cccc(NC(=O)C[N+](=O)[O-])c1	358.3
C-C	acetyl radical (C[C]=O) + O=C(C[N+](=O)[O-])Nc1c[c]ccc1	410.0
C-N	CC(=O)c1c[c]ccc1 + [NH]C(=O)C[N+](=O)[O-]	473.5
C-N	CC(=O)c1cccc([NH])c1 + O=[C]C[N+](=O)[O-]	364.0
C-C	CC(=O)c1cccc(N[C]=O)c1 + [CH2][N+](=O)[O-]	355.0
C-H	[CH2]C(=O)c1cccc(NC(=O)C[N+](=O)[O-])c1 + hydrogen atom ([H])	403.8
C-H	CC(=O)c1[c]ccc(NC(=O)C[N+](=O)[O-])c1 + hydrogen atom ([H])	472.0
C-H	CC(=O)c1c[c]cc(NC(=O)C[N+](=O)[O-])c1 + hydrogen atom ([H])	473.1
C-H	CC(=O)c1cc[c]c(NC(=O)C[N+](=O)[O-])c1 + hydrogen atom ([H])	475.6
N-H	CC(=O)c1cccc([N]C(=O)C[N+](=O)[O-])c1 + hydrogen atom ([H])	413.6
C-H	CC(=O)c1cccc(NC(=O)[CH][N+](=O)[O-])c1 + hydrogen atom ([H])	398.8
C-H	CC(=O)c1[c]c(NC(=O)C[N+](=O)[O-])ccc1 + hydrogen atom ([H])	470.0
C-N	[CH2]C(=O)Nc1cccc(C(C)=O)c1 + O=[N+][O-]	226.1